## Computed reaction enthalpies from bond strengths (isolated molecules, 298.15 K, bond dissociation enthalpies in kcal/mol, machine-learned potential, ±0.5 kcal/mol)

CCC1CC(OC)OC1=O + chlorine (ClCl) -> COC1CC(C(C)Cl)C(=O)O1 + hydrogen chloride (Cl)
Broken: C-H in CCC1CC(OC)OC1=O 98.9, Cl-Cl in chlorine (ClCl) 57.8
Formed: C-Cl in COC1CC(C(C)Cl)C(=O)O1 84.2, H-Cl in hydrogen chloride (Cl) 103.0
ΔH = 156.7 - 187.2 = -30.5 kcal/mol

CSCN(C)C(=O)CCO + methane (C) -> CSCN(C)C(=O)CC(C)O + hydrogen ([H][H])
Broken: C-H in CSCN(C)C(=O)CCO 95.0, C-H in methane (C) 104.7
Formed: C-C in CSCN(C)C(=O)CC(C)O 87.4, H-H in hydrogen ([H][H]) 104.1
ΔH = 199.7 - 191.5 = 8.2 kcal/mol